Computed conformers of CO[C@H](F)C(=O)N(c1cnnc(C(=O)N(C)CO)n1)[Si](C)(C)C (gas phase, atoms numbered as in the SMILES, hydrogens last, machine-learned potential, ±0.4 kJ/mol)

conformer: shape | ΔE (kJ/mol)
1: C1-O2-C3-F4 -71°; O2-C3-C5-O6 -93°; C3-C5-N7-C8 -10°; C5-N7-C8-C9 130°; N11-C12-C13-O14 -43°; hydrogen bond O18-H···O2 2.17 Å; hydrogen bond O18-H···N19 2.24 Å | 0.00
2: C1-O2-C3-F4 -70°; O2-C3-C5-O6 24°; C3-C5-N7-C8 177°; C5-N7-C8-C9 50°; N11-C12-C13-O14 129°; hydrogen bond O18-H···N11 2.10 Å | 3.14
3: C1-O2-C3-F4 -72°; O2-C3-C5-O6 -18°; C3-C5-N7-C8 15°; C5-N7-C8-C9 -125°; N11-C12-C13-O14 66°; hydrogen bond O18-H···N19 2.14 Å | 6.54
4: C1-O2-C3-F4 57°; O2-C3-C5-O6 -9°; C3-C5-N7-C8 -174°; C5-N7-C8-C9 -47°; N11-C12-C13-O14 -133° | 7.72
5: C1-O2-C3-F4 -157°; O2-C3-C5-O6 -13°; C3-C5-N7-C8 -173°; C5-N7-C8-C9 -46°; N11-C12-C13-O14 -130°; hydrogen bond O18-H···O14 2.27 Å | 17.32